# Bonds broken and formed (computed, gas phase, 298.15 K, bond dissociation enthalpies in kcal/mol, ±0.7 kcal/mol)

COc1ccc2ccc(-c3ccccc3)nc2c1 + ClCl → Clc1ccccc1 + COc1ccc2ccc(Cl)nc2c1
Broken: C-C in COc1ccc2ccc(-c3ccccc3)nc2c1 113.3, Cl-Cl in ClCl 57.8
Formed: C-Cl in Clc1ccccc1 96.9, C-Cl in COc1ccc2ccc(Cl)nc2c1 92.6
ΔH = 171.1 - 189.5 = -18.4 kcal/mol